# Conformers (computed, gas phase, atoms numbered as in the SMILES, hydrogens last, machine-learned potential, ±0.4 kJ/mol)

## NC[C@@H]1CCN[C@@H]1C(=O)O[C@]12C[C@@H]1CCNCS2

conformer,shape,relative energy (kJ/mol)
1,H19-N1-C2-C3 -98°; N1-C2-C3-C4 -176°; N6-C7-C8-O9 -33°; C7-C8-O10-C11 178°; C8-O10-C11-C12 -81°; hydrogen bond N1-H···O9 2.28 Å,0.00
2,H19-N1-C2-C3 63°; N1-C2-C3-C4 56°; N6-C7-C8-O9 165°; C7-C8-O10-C11 -175°; C8-O10-C11-C12 -85°,0.02
3,H19-N1-C2-C3 69°; N1-C2-C3-C4 -67°; N6-C7-C8-O9 147°; C7-C8-O10-C11 -175°; C8-O10-C11-C12 -79°,0.34
4,H19-N1-C2-C3 -36°; N1-C2-C3-C4 59°; N6-C7-C8-O9 127°; C7-C8-O10-C11 176°; C8-O10-C11-C12 -88°,1.32
5,H19-N1-C2-C3 75°; N1-C2-C3-C4 -64°; N6-C7-C8-O9 -11°; C7-C8-O10-C11 -176°; C8-O10-C11-C12 -77°; hydrogen bond N6-H···O9 2.24 Å,2.81

## NC[C@@H]1CCN[C@@H]1F

conformer,shape,relative energy (kJ/mol)
1,H9-N1-C2-C3 168°; N1-C2-C3-C4 175°,0.00
2,H9-N1-C2-C3 -64°; N1-C2-C3-C4 178°,1.97
3,H9-N1-C2-C3 73°; N1-C2-C3-C4 46°,2.14
4,H9-N1-C2-C3 68°; N1-C2-C3-C4 -66°,3.98
5,H9-N1-C2-C3 -69°; N1-C2-C3-C4 48°,6.54

## NC[C@@H]1CCN[C@@H]2CCC[C@H]12

conformer,shape,relative energy (kJ/mol)
1,H12-N1-C2-C3 -177°; N1-C2-C3-C4 -177°; C2 on C3 equatorial; C8 on C7 equatorial; C10 on C11 axial,0.00
2,H12-N1-C2-C3 55°; N1-C2-C3-C4 -176°; C2 on C3 equatorial; C8 on C7 equatorial; C10 on C11 axial,0.23
3,H12-N1-C2-C3 -56°; N1-C2-C3-C4 -63°; C2 on C3 equatorial; C8 on C7 equatorial; C10 on C11 axial,1.49
4,H12-N1-C2-C3 71°; N1-C2-C3-C4 -64°; C2 on C3 equatorial; C8 on C7 equatorial; C10 on C11 axial,1.65
5,H12-N1-C2-C3 -61°; N1-C2-C3-C4 54°; C2 on C3 equatorial; C8 on C7 equatorial; C10 on C11 axial,7.08

## NC[C@@H]1CCN[C@H]2CCC[C@@H]12

conformer,shape,relative energy (kJ/mol)
1,H12-N1-C2-C3 -174°; N1-C2-C3-C4 -171°; C2 on C3 axial; C8 on C7 equatorial; C10 on C11 axial,0.00
2,H12-N1-C2-C3 65°; N1-C2-C3-C4 -62°; C2 on C3 axial; C8 on C7 equatorial; C10 on C11 axial,1.03
3,H12-N1-C2-C3 -75°; N1-C2-C3-C4 -171°; C2 on C3 axial; C8 on C7 equatorial; C10 on C11 axial,3.00
4,H12-N1-C2-C3 -70°; N1-C2-C3-C4 -66°; C2 on C3 equatorial; C8 on C7 axial; C10 on C11 equatorial,5.51
5,H12-N1-C2-C3 77°; N1-C2-C3-C4 65°; C2 on C3 equatorial; C8 on C7 axial; C10 on C11 equatorial,6.45

## NC[C@@H]1CCN[C@H]2CCC[C@H]12

conformer,shape,relative energy (kJ/mol)
1,H12-N1-C2-C3 -54°; N1-C2-C3-C4 -60°; C2 on C3 axial; C8 on C7 equatorial; C10 on C11 equatorial,0.00
2,H12-N1-C2-C3 64°; N1-C2-C3-C4 -155°; C2 on C3 axial; C8 on C7 equatorial; C10 on C11 equatorial,1.80
3,H12-N1-C2-C3 -56°; N1-C2-C3-C4 -153°; C2 on C3 axial; C8 on C7 equatorial; C10 on C11 equatorial,2.23
4,H12-N1-C2-C3 -55°; N1-C2-C3-C4 -61°; C2 on C3 axial; C8 on C7 equatorial; C10 on C11 equatorial,3.16
5,H12-N1-C2-C3 174°; N1-C2-C3-C4 68°; C2 on C3 axial; C8 on C7 equatorial; C10 on C11 equatorial,7.72

## NC[C@@H]1CCN[C@@H]2CCOCN[C@@H]12

conformer,shape,relative energy (kJ/mol)
1,H14-N1-C2-C3 -166°; N1-C2-C3-C4 -61°; C2 on C3 equatorial; C8 on C7 equatorial; N12 on C13 equatorial,0.00
2,H14-N1-C2-C3 -75°; N1-C2-C3-C4 64°; C2 on C3 equatorial; C8 on C7 equatorial; N12 on C13 equatorial,0.63
3,H14-N1-C2-C3 70°; N1-C2-C3-C4 -157°; C2 on C3 equatorial; C8 on C7 equatorial; N12 on C13 equatorial; hydrogen bond N1-H···N12 2.28 Å,2.68
4,H14-N1-C2-C3 82°; N1-C2-C3-C4 70°; C2 on C3 equatorial; C8 on C7 equatorial; N12 on C13 equatorial,4.90
5,H14-N1-C2-C3 173°; N1-C2-C3-C4 -64°; C2 on C3 equatorial; C8 on C7 equatorial; N12 on C13 equatorial,7.01